Heats of reaction (computed, gas phase, 298.15 K, ±3 kJ/mol)

reaction	type	heat of reaction (kJ/mol)
COC(=O)c1coc(C#N)n1 + O[N+](=O)[O-] → COC(=O)c1nc(C#N)oc1[N+](=O)[O-] + O	nitration of the aromatic ring with nitric acid	-56.3
COC(=O)c1coc(C#N)n1 + O → COC(=O)c1coc(C(N)=O)n1	addition of water to the C≡N bond	-106.5
COC(=O)c1coc(C(=O)OC)n1 + C → COC(=O)c1nc(C)co1 + COC=O	exchange of groups with methane	20.9
COC(=O)c1coc(C(=O)OC)n1 + ClCl → COC(=O)c1coc(C(=O)OCCl)n1 + Cl	chlorination of a saturated carbon	-114.0
COC(=O)c1coc(C(C)(C)C)n1 + C → COC=O + Cc1coc(C(C)(C)C)n1	exchange of groups with methane	26.0
COC(=O)c1coc(C(C)(C)C)n1 + ClCl → COC(=O)c1coc(C(C)(C)CCl)n1 + Cl	chlorination of a saturated carbon	-115.9
COC(=O)c1coc(C(C)=O)n1 + C → CC(=O)c1nc(C)co1 + COC=O	exchange of groups with methane	21.5
COC(=O)c1coc(C(C)=O)n1 + CO → COC(=O)c1coc(C(C)(O)OC)n1	addition of methanol to the carbonyl group	-39.7